Enthalpies of isomers, calculated (isolated molecules, 298.15 K):

**C8H11NO3S (±0.6 kcal/mol)**

| isomer | ΔH relative to the lowest isomer listed (kcal/mol) |
| --- | --- |
| O=S(=O)(NCCO)c1ccccc1 | 0.0 |
| CS(=O)(=O)c1cccc(OCN)c1 | 3.0 |
| COCNS(=O)(=O)c1ccccc1 | 7.9 |

**C10H14O4 (±0.6 kcal/mol)**

| isomer | ΔH relative to the lowest isomer listed (kcal/mol) |
| --- | --- |
| CC(C)(C)c1cc(C(=O)O)c(CO)o1 | 0.0 |
| COC(=O)[C@@]12CC[C@@H]1CC[C@@H]2C(=O)O | 0.3 |
| COC(=O)[C@@H]1C[C@@H](C(C)=O)CCC1=O | 0.7 |
| CC(=O)CC(=O)CCC(=O)CC(C)=O | 8.8 |
| CC(=O)OC(=O)CCC(=O)C1CCC1 | 12.1 |
| O=C(O)CC(=O)CCC(=O)C1CCC1 | 12.2 |
| CC(=O)OCCC(=O)C1(C(C)=O)CC1 | 19.5 |

**C11H11F3 (±0.2 kcal/mol)**

| isomer | ΔH relative to the lowest isomer listed (kcal/mol) |
| --- | --- |
| CC/C=C/c1cccc(C(F)(F)F)c1 | 0.0 |
| CC/C=C\c1cccc(C(F)(F)F)c1 | 1.9 |

**C10H11FO (±0.2 kcal/mol)**

| isomer | ΔH relative to the lowest isomer listed (kcal/mol) |
| --- | --- |
| FC/C=C/COc1ccccc1 | 0.0 |
| FC/C=C\COc1ccccc1 | 2.0 |

**C8H12OS (±0.2 kcal/mol)**

| isomer | ΔH relative to the lowest isomer listed (kcal/mol) |
| --- | --- |
| C#COC[C@@]1(S)CC[C@@H]1C | 0.0 |
| C#COC[C@@]1(S)CC[C@H]1C | 0.5 |

**C4H11N2O2P (±0.4 kcal/mol)**

| isomer | ΔH relative to the lowest isomer listed (kcal/mol) |
| --- | --- |
| CP(C)NC(=O)NCO | 0.0 |
| CONC(=O)NP(C)C | 44.6 |

**C13H20 (±0.2 kcal/mol)**

| isomer | ΔH relative to the lowest isomer listed (kcal/mol) |
| --- | --- |
| CC(C)/C=C/C=C/C=C/C1CCC1 | 0.0 |
| CC(C)/C=C/C=C\C=C\C1CCC1 | 1.4 |
| CC(C)/C=C/C=C/C=C\C1CCC1 | 1.6 |
| CC(C)/C=C/C=C\C=C/C1CCC1 | 2.8 |

**C4H10O2Si (±0.17 kcal/mol)**

| isomer | ΔH relative to the lowest isomer listed (kcal/mol) |
| --- | --- |
| OC/C=C/[C@@H](O)[SiH3] | 0.0 |
| OC/C=C\[C@@H](O)[SiH3] | 0.7 |